Deprotonation enthalpies of NCN1CCNC1F (computed, gas phase, 298.15 K, from a machine-learned potential, ±1.9 kJ/mol)

ion formed: atom; deprotonation enthalpy (kJ/mol)
[NH-]CN1CCNC1F: N; 1622